## Geometry and vibrations (computed, gas phase, Å, at the energy minimum)

### CN[C@]1(C)CCC[C@@H](CO)c2ccc(SC3C[C@@H]4CC[C@H]4C3)nc21, C20H30N2OS

Frequencies (harmonic, cm-1): 15, 32, 49, 57, 70, 86, 106, 126, 135, 150, 175, 193, 219, 222, 233, 248, 252, 271, 281, 284, 308, 312, 331, 350, 363, 373, 378, 397, 408, 429, 443, 478, 500, 528, 547, 598, 602, 630, 646, 652, 675, 706, 726, 776, 791, 796, 809, 827, 839, 847, 872, 890, 890, 911, 914, 919, 922, 946, 968, 968, 979, 989, 1010, 1041, 1051, 1058, 1064, 1086, 1090, 1098, 1111, 1114, 1118, 1127, 1142, 1144, 1161, 1170, 1171, 1188, 1193, 1200, 1217, 1221, 1234, 1236, 1245, 1252, 1252, 1254, 1258, 1268, 1284, 1288, 1291, 1294, 1306, 1323, 1327, 1349, 1380, 1388, 1392, 1401, 1406, 1410, 1413, 1415, 1450, 1455, 1474, 1478, 1486, 1487, 1487, 1490, 1492, 1497, 1499, 1505, 1506, 1512, 1527, 1535, 1592, 1626, 2995, 3002, 3003, 3009, 3021, 3026, 3032, 3043, 3045, 3046, 3049, 3049, 3062, 3063, 3066, 3069, 3082, 3084, 3101, 3115, 3119, 3120, 3123, 3125, 3133, 3135, 3192, 3220, 3505, 3858
Zero-point energy: 298.0 kcal/mol
Entropy at 298.15 K (vibrations below 60 cm^-1 counted as 60): 658.4 J/(mol K)
Rotational constants (GHz): 0.416, 0.118, 0.101

54
CN[C@]1(C)CCC[C@@H](CO)c2ccc(SC3C[C@@H]4CC[C@H]4C3)nc21 C20H30N2OS
H 2.0749 -0.3698 4.4636
C -1.8249 3.0290 1.7852
H -2.2872 -0.0885 -0.6595
H -1.4225 -0.6892 5.2243
C -2.4533 0.1298 3.5432
C 1.1351 -1.6052 -0.1926
C 1.0603 0.4348 -2.8530
H -1.3344 3.8751 2.2635
C 0.7262 -1.6230 -4.3326
C 1.8313 -2.1224 0.8965
H 1.6167 -2.2473 -4.4286
H -1.4978 -1.7856 3.8634
H -2.7585 -0.9283 1.6919
C 0.4243 -0.7717 2.3325
C 1.0656 -0.6404 4.7906
H 1.5265 -2.1989 5.8704
H 2.6392 -0.3394 -6.4368
H -2.1724 3.3497 0.7981
H 1.1825 2.1900 -5.4411
H -1.1740 1.2516 -0.8926
H -2.2944 1.1598 3.8707
C -1.9455 0.8542 -0.2361
H 0.1818 1.0827 -2.8557
C 0.5953 -1.0688 -2.8618
S 1.6098 -2.1270 -1.8094
C -2.5806 0.0974 2.0260
H 1.6519 0.6563 -1.9676
H -0.0729 0.1896 -5.1262
C -1.3535 -0.7381 4.1349
H 2.6360 -2.8299 0.7547
H -3.4763 0.6603 1.7519
H -2.7885 1.5435 -0.2137
H 2.9521 1.9749 -5.4491
C -0.2335 -0.3352 1.1697
C 0.8961 -0.3217 -5.0893
N -0.8969 1.9055 1.7693
H 0.0364 0.8071 3.6731
C 1.9946 1.4676 -5.3602
H 2.7251 -0.0702 -4.0737
C -1.4104 0.6512 1.1850
H -3.4125 -0.1865 3.9602
H -2.6997 2.7763 2.3822
H -0.0700 2.1701 1.2472
H -0.1417 -2.2232 -4.5982
H 0.8306 -0.0538 5.6828
H -0.4273 -1.1488 -2.5023
C 1.4609 -1.6946 2.1563
O 0.9924 -2.0319 5.0929
C 1.7872 0.4882 -4.1781
H 1.9710 -2.0926 3.0202
H 1.2179 0.3905 -7.2275
N 0.1327 -0.7474 -0.0542
C 0.0512 -0.2846 3.7181
C 1.7229 0.2286 -6.2786

### N#C[C@H]1CCC(=O)[C@H](Br)C1, C7H8BrNO

Frequencies (harmonic, cm-1): 68, 88, 134, 143, 191, 236, 334, 372, 411, 452, 498, 535, 554, 678, 710, 761, 822, 902, 954, 966, 1024, 1047, 1083, 1123, 1149, 1190, 1218, 1276, 1278, 1289, 1325, 1346, 1364, 1377, 1408, 1476, 1482, 1507, 1780, 2294, 3034, 3045, 3054, 3059, 3110, 3112, 3131, 3146
Zero-point energy: 88.0 kcal/mol
Entropy at 298.15 K (vibrations below 60 cm^-1 counted as 60): 410.9 J/(mol K)
Rotational constants (GHz): 1.342, 0.677, 0.518

18
N#C[C@H]1CCC(=O)[C@H](Br)C1 C7H8BrNO
H 1.3887 1.2438 -0.4276
H -1.8615 -1.0954 0.0846
H 2.1616 -0.2801 -0.8548
C -0.5856 0.2283 1.2097
C 1.2187 0.1699 -0.5494
C 0.7442 -0.4077 0.7879
C 0.1757 -0.0112 -1.6401
H -0.4347 1.3017 1.3418
C 1.7650 -0.1977 1.8159
Br 0.0159 -1.9002 -2.1317
C -1.6625 -0.0237 0.1521
H 0.6077 -1.4866 0.6778
C -1.2040 0.4564 -1.2033
H -2.5917 0.4844 0.3979
H 0.4481 0.4983 -2.5580
N 2.5663 -0.0104 2.6283
O -1.8477 1.2033 -1.9010
H -0.9042 -0.1732 2.1700

### N#C[C@H]1CCC(=O)[C@@H](Br)C1, C7H8BrNO

Frequencies (harmonic, cm-1): 64, 97, 122, 167, 199, 254, 291, 308, 387, 438, 517, 532, 560, 698, 716, 790, 834, 899, 943, 995, 1011, 1068, 1092, 1103, 1129, 1160, 1221, 1241, 1282, 1315, 1321, 1347, 1357, 1366, 1401, 1479, 1495, 1510, 1795, 2294, 3035, 3037, 3056, 3060, 3073, 3111, 3123, 3131
Zero-point energy: 87.8 kcal/mol
Entropy at 298.15 K (vibrations below 60 cm^-1 counted as 60): 412.4 J/(mol K)
Rotational constants (GHz): 1.593, 0.559, 0.432

18
N#C[C@H]1CCC(=O)[C@@H](Br)C1 C7H8BrNO
C -0.2077 1.2148 0.6427
Br 1.7022 -2.5305 -1.5649
C 0.4417 1.4512 -0.7213
H -1.7919 -0.0358 -0.1023
C 1.3119 0.2778 -1.1206
H -0.2120 -1.0133 -1.8604
H -0.3381 1.5731 -1.4784
N -2.0948 -0.5265 2.9745
H 0.5604 1.1661 1.4165
H -0.8682 2.0432 0.8934
H 1.0598 2.3453 -0.7200
C -0.9888 -0.1019 0.6372
C -1.6182 -0.3388 1.9378
H 0.7117 -1.3752 1.0267
H -0.6348 -2.2114 0.2643
C -0.0730 -1.2797 0.2744
C 0.5636 -1.0494 -1.0939
O 2.4761 0.3911 -1.4055

### O=C(O)[C@H](O)C(=O)OCC1CC1, C7H10O5

Frequencies (harmonic, cm-1): 30, 38, 60, 83, 98, 166, 221, 272, 324, 337, 357, 397, 477, 536, 554, 620, 644, 700, 771, 781, 799, 821, 854, 921, 932, 948, 956, 1000, 1047, 1059, 1087, 1137, 1139, 1205, 1212, 1218, 1229, 1245, 1304, 1314, 1326, 1386, 1406, 1436, 1451, 1478, 1502, 1522, 1773, 1856, 3084, 3096, 3145, 3149, 3156, 3184, 3238, 3252, 3647, 3679
Zero-point energy: 109.6 kcal/mol
Entropy at 298.15 K (vibrations below 60 cm^-1 counted as 60): 455.4 J/(mol K)
Rotational constants (GHz): 1.633, 0.565, 0.512

22
O=C(O)[C@H](O)C(=O)OCC1CC1 C7H10O5
H 1.0582 0.8391 2.4076
O -2.5308 0.7165 -2.5521
H 0.4928 1.4807 -2.8147
C 1.1723 -2.2111 2.0272
H 1.9224 0.1765 0.9978
H -0.3260 -2.7957 0.4944
C 0.5040 -2.1335 0.6843
O 0.1095 1.1367 0.6576
H -0.6705 -0.9906 2.1712
H 1.1234 -1.9103 -0.1708
H -0.8952 2.8387 -0.9497
C 0.2960 -1.0369 1.6902
C 0.3003 1.0861 -0.6422
C 0.9522 0.2853 1.4790
O 1.1945 0.5162 -1.2251
O -2.6998 0.9473 -0.3402
H 2.2389 -2.0445 2.0642
H 0.7984 -2.9224 2.7460
O -0.3181 2.0086 -2.7478
C -0.7490 1.8660 -1.4184
H -1.8735 1.0212 -3.1997
C -2.0999 1.1263 -1.3589